## Conformers, calculated (gas phase, atoms numbered as in the SMILES, hydrogens last, ±0.4 kJ/mol)

### CC#C/C=N\C(=O)CC(F)(F)F

conformer: shape | energy above the lowest (kJ/mol)
1: C4-N5-C6-O7 -74°; N5-C6-C8-C9 -83°; C6-C8-C9-F10 -176° | 0.0
2: C4-N5-C6-O7 -92°; N5-C6-C8-C9 -168°; C6-C8-C9-F10 57° | 1.0
3: C4-N5-C6-O7 -89°; N5-C6-C8-C9 53°; C6-C8-C9-F10 170° | 4.2

### CC(=O)N[C@]1(CCO)CCCc2ccccc2[C@H]1C(F)(F)F

1: C1-C2-N4-C5 178°; C2-N4-C5-C6 166°; N4-C5-C6-C7 59°; C5-C6-C7-O8 -66°; C6-C7-O8-H31 168°; hydrogen bond N4-H···O8 1.95 Å | 0.0
2: C1-C2-N4-C5 -174°; C2-N4-C5-C6 179°; N4-C5-C6-C7 -61°; C5-C6-C7-O8 76°; C6-C7-O8-H31 -180°; hydrogen bond N4-H···O8 1.96 Å | 4.8
3: C1-C2-N4-C5 173°; C2-N4-C5-C6 174°; N4-C5-C6-C7 -65°; C5-C6-C7-O8 167°; C6-C7-O8-H31 174° | 7.7
4: C1-C2-N4-C5 172°; C2-N4-C5-C6 -163°; N4-C5-C6-C7 -175°; C5-C6-C7-O8 -176°; C6-C7-O8-H31 70° | 9.3
5: C1-C2-N4-C5 -174°; C2-N4-C5-C6 57°; N4-C5-C6-C7 29°; C5-C6-C7-O8 167°; C6-C7-O8-H31 -68° | 14.2

### CC(=O)N[C@]1(CCO)CCCc2ccccc2[C@@H]1C(F)(F)F

1: C1-C2-N4-C5 -175°; C2-N4-C5-C6 -56°; N4-C5-C6-C7 -47°; C5-C6-C7-O8 78°; C6-C7-O8-H31 24°; hydrogen bond O8-H···O3 2.15 Å | 0.0
2: C1-C2-N4-C5 -169°; C2-N4-C5-C6 -82°; N4-C5-C6-C7 58°; C5-C6-C7-O8 175°; C6-C7-O8-H31 69° | 12.8
3: C1-C2-N4-C5 -169°; C2-N4-C5-C6 -10°; N4-C5-C6-C7 -81°; C5-C6-C7-O8 53°; C6-C7-O8-H31 44°; hydrogen bond O8-H···O3 1.86 Å | 13.9
4: C1-C2-N4-C5 -166°; C2-N4-C5-C6 53°; N4-C5-C6-C7 67°; C5-C6-C7-O8 -52°; C6-C7-O8-H31 -170° | 14.6
5: C1-C2-N4-C5 177°; C2-N4-C5-C6 64°; N4-C5-C6-C7 -170°; C5-C6-C7-O8 -57°; C6-C7-O8-H31 -64° | 16.4

### CS[C@H](c1ccc2cccnc2c1)[C@H](O)OC(=O)c1cncnc1

1: C1-S2-C3-C4 -156°; S2-C3-C4-C5 -57°; S2-C3-C14-O15 -68°; C3-C14-O15-H36 173°; C3-C14-O16-C17 -174°; hydrogen bond O15-H···O18 2.16 Å | 0.0
2: C1-S2-C3-C4 -158°; S2-C3-C4-C5 120°; S2-C3-C14-O15 -68°; C3-C14-O15-H36 173°; C3-C14-O16-C17 -173°; hydrogen bond O15-H···O18 2.15 Å | 1.1
3: C1-S2-C3-C4 -67°; S2-C3-C4-C5 -53°; S2-C3-C14-O15 177°; C3-C14-O15-H36 170°; C3-C14-O16-C17 -174°; hydrogen bond O15-H···O18 2.17 Å | 1.3
4: C1-S2-C3-C4 -63°; S2-C3-C4-C5 -42°; S2-C3-C14-O15 -172°; C3-C14-O15-H36 170°; C3-C14-O16-C17 -176°; hydrogen bond O15-H···O18 2.17 Å | 1.4
5: C1-S2-C3-C4 -160°; S2-C3-C4-C5 152°; S2-C3-C14-O15 44°; C3-C14-O15-H36 -37°; C3-C14-O16-C17 -79° | 5.7

### CS[C@H](c1ccc2cccnc2c1)[C@@H](O)OC(=O)c1cncnc1

1: C1-S2-C3-C4 -77°; S2-C3-C4-C5 -46°; S2-C3-C14-O15 -61°; C3-C14-O15-H36 44°; C3-C14-O16-C17 136° | 0.0
2: C1-S2-C3-C4 -68°; S2-C3-C4-C5 137°; S2-C3-C14-O15 62°; C3-C14-O15-H36 -170°; C3-C14-O16-C17 177°; hydrogen bond O15-H···O18 2.20 Å | 1.5
3: C1-S2-C3-C4 51°; S2-C3-C4-C5 72°; S2-C3-C14-O15 -176°; C3-C14-O15-H36 -173°; C3-C14-O16-C17 174°; hydrogen bond O15-H···O18 2.17 Å | 2.4
4: C1-S2-C3-C4 -157°; S2-C3-C4-C5 -60°; S2-C3-C14-O15 178°; C3-C14-O15-H36 -169°; C3-C14-O16-C17 175°; hydrogen bond O15-H···O18 2.21 Å | 4.1
5: C1-S2-C3-C4 -176°; S2-C3-C4-C5 -55°; S2-C3-C14-O15 62°; C3-C14-O15-H36 -172°; C3-C14-O16-C17 174°; hydrogen bond O15-H···O18 2.18 Å | 4.8

### C#CCc1ccc2c(c1)[C@](F)(Br)SC[C@H]2SC

1: C2-C3-C4-C5 178°; C14-C15-S16-C17 93° | 0.0
2: C2-C3-C4-C5 -15°; C14-C15-S16-C17 94° | 0.2
3: C2-C3-C4-C5 167°; C14-C15-S16-C17 73° | 3.0
4: C2-C3-C4-C5 -18°; C14-C15-S16-C17 -70° | 3.9
5: C2-C3-C4-C5 90°; C14-C15-S16-C17 73° | 5.1